One bond to hydrogen stretched or pressed, calculated positions (Å) and forces (eV/Å, ±0.009). Atoms in the order of the SMILES, hydrogens last

molecule                     bond    relaxed length (Å)  length (Å)  force on H, away from its neighbour (eV/Å)  energy above the relaxed shape (eV)
CO[C@H](CN)C[Si](C)(C)C      C9–H24  1.092               1.419       -4.445                                      0.989
CC(=O)Cc1cccc(C[S@](C)=O)c1  C1–H15  1.091               1.201       -2.637                                      0.160

## CO[C@H](CN)C[Si](C)(C)C

C1: at (-1.369, -0.763, 2.360); force (0.002, -0.013, -0.012)
O2: at (-0.399, -0.200, 1.504); force (-0.011, 0.013, -0.009)
C3: at (0.183, -1.138, 0.602); force (0.006, 0.015, -0.025)
C4: at (1.088, -2.127, 1.340); force (0.006, -0.024, 0.013)
N5: at (2.153, -1.534, 2.135); force (-0.011, 0.000, 0.019)
C6: at (0.907, -0.329, -0.460); force (-0.031, -0.001, 0.025)
Si7: at (-0.156, 0.988, -1.291); force (0.323, 0.002, -0.028)
C8: at (-1.884, 0.321, -1.548); force (-0.033, 0.060, 0.059)
C9: at (-0.213, 2.553, -0.277); force (3.355, 1.231, 0.542)
C10: at (0.614, 1.371, -2.953); force (-0.022, 0.010, -0.006)
H11: at (-1.854, 0.060, 2.878); force (-0.003, 0.010, 0.007)
H12: at (-0.928, -1.434, 3.100); force (-0.002, -0.006, 0.010)
H13: at (-2.120, -1.319, 1.789); force (0.003, 0.004, -0.002)
H14: at (-0.628, -1.712, 0.130); force (0.000, -0.003, 0.001)
H15: at (0.481, -2.750, 2.000); force (0.001, 0.007, -0.008)
H16: at (1.530, -2.800, 0.604); force (-0.002, -0.001, 0.006)
H17: at (2.837, -1.094, 1.533); force (0.007, 0.009, -0.009)
H18: at (1.768, -0.796, 2.712); force (0.005, -0.005, -0.008)
H19: at (1.282, -1.014, -1.225); force (0.003, -0.013, -0.010)
H20: at (1.781, 0.158, -0.017); force (-0.011, 0.013, -0.010)
H21: at (-2.500, 1.042, -2.089); force (-0.010, -0.001, -0.010)
H22: at (-1.875, -0.604, -2.126); force (0.022, 0.005, 0.000)
H23: at (-2.370, 0.120, -0.592); force (-0.002, -0.007, -0.010)
H24: at (1.094, 3.061, -0.058); force (-4.103, -1.571, -0.675)
H25: at (-0.667, 2.364, 0.696); force (0.273, 0.120, 0.088)
H26: at (-0.787, 3.328, -0.787); force (0.245, 0.158, 0.039)
H27: at (0.049, 2.143, -3.481); force (0.009, -0.005, 0.006)
H28: at (0.644, 0.487, -3.591); force (-0.004, -0.004, -0.004)
H29: at (1.637, 1.733, -2.838); force (-0.014, -0.005, 0.010)

## CC(=O)Cc1cccc(C[S@](C)=O)c1

C1: at (-0.817, -1.428, -2.571); force (0.151, 2.121, 0.995)
C2: at (-0.264, -2.493, -1.665); force (0.030, 0.080, 0.061)
O3: at (-0.868, -3.510, -1.404); force (-0.013, 0.027, -0.019)
C4: at (1.106, -2.227, -1.050); force (-0.007, 0.006, -0.033)
C5: at (0.945, -1.279, 0.111); force (0.004, -0.019, 0.017)
C6: at (0.568, -1.759, 1.365); force (-0.007, 0.000, 0.001)
C7: at (0.337, -0.875, 2.413); force (0.004, 0.010, 0.002)
C8: at (0.454, 0.496, 2.209); force (-0.018, -0.007, 0.026)
C9: at (0.828, 0.989, 0.960); force (0.004, 0.030, 0.005)
C10: at (0.860, 2.454, 0.686); force (0.014, 0.003, 0.010)
S11: at (-0.534, 3.002, -0.372); force (-0.012, 0.016, 0.019)
C12: at (-1.873, 2.450, 0.685); force (0.002, 0.012, -0.004)
O13: at (-0.554, 2.113, -1.561); force (0.002, -0.012, -0.018)
C14: at (1.087, 0.092, -0.075); force (0.020, -0.007, -0.014)
H15: at (-0.730, -0.340, -2.070); force (-0.198, -2.385, -1.107)
H16: at (-1.851, -1.651, -2.813); force (0.001, 0.072, 0.033)
H17: at (-0.226, -1.406, -3.488); force (0.018, 0.088, 0.032)
H18: at (1.513, -3.180, -0.722); force (0.004, -0.004, 0.008)
H19: at (1.765, -1.786, -1.798); force (-0.002, -0.003, 0.000)
H20: at (0.448, -2.823, 1.515); force (0.003, -0.003, -0.003)
H21: at (0.055, -1.253, 3.385); force (0.000, 0.000, -0.004)
H22: at (0.254, 1.183, 3.022); force (0.007, -0.002, -0.006)
H23: at (0.817, 3.059, 1.593); force (-0.002, -0.011, -0.017)
H24: at (1.738, 2.748, 0.110); force (-0.005, -0.003, 0.003)
H25: at (-1.790, 1.376, 0.838); force (-0.005, -0.004, 0.000)
H26: at (-1.837, 2.988, 1.631); force (0.004, -0.003, 0.000)
H27: at (-2.792, 2.688, 0.155); force (-0.001, -0.003, 0.002)
H28: at (1.372, 0.476, -1.046); force (0.000, 0.002, 0.010)